Reaction enthalpies from bond strengths, computed (isolated molecules, 298.15 K, bond dissociation enthalpies in kJ/mol, ±2 kJ/mol)

CC#CC1NC1c1cccs1 + chlorine, ClCl -> CC#CCl + ClC1NC1c1cccs1
Broken: C-C in CC#CC1NC1c1cccs1 547.0, Cl-Cl in chlorine, ClCl 242.0
Formed: C-Cl in CC#CCl 458.8, C-Cl in ClC1NC1c1cccs1 378.3
ΔH = 789.0 - 837.1 = -48.1 kJ/mol

C=CC(OC(C)=N)C(C)C + hydrogen bromide, Br -> C=CC(OC(C)=N)C(C)Br + methane, C
Broken: C-C in C=CC(OC(C)=N)C(C)C 370.2, Br-H in hydrogen bromide, Br 364.7
Formed: C-Br in C=CC(OC(C)=N)C(C)Br 297.4, C-H in methane, C 438.0
ΔH = 734.9 - 735.4 = -0.5 kJ/mol